Calculated positions (Å), relaxed molecules. Atoms in the order of the SMILES, hydrogens last

atom x y z
C1 -1.460 0.372 -0.218
C2 -0.294 -0.090 0.243
C3 -0.180 -1.111 1.329
C4 1.011 0.453 -0.254
N5 1.018 0.963 -1.520
O6 2.002 0.460 0.453
H7 -2.396 -0.001 0.174
H8 -1.511 1.154 -0.962
H9 -1.164 -1.427 1.665
H10 0.377 -0.699 2.167
H11 0.373 -1.984 0.982
H12 1.916 1.222 -1.887
H13 0.308 0.686 -2.171

Bonds of each atom but hydrogen, with their lengths:
C1: C2 1.336, H7 1.081, H8 1.081
C2: C1 1.336, C3 1.495, C4 1.498
C3: C2 1.495, H9 1.087, H10 1.087, H11 1.090
C4: C2 1.498, N5 1.365, O6 1.217
N5: C4 1.365, H12 1.004, H13 1.002
O6: C4 1.217

Double bonds: C1=C2, C4=O6

SMILES: C=C(C)C(N)=O


atom x y z
C1 -3.885 1.597 1.700
S2 -4.050 0.915 0.043
O3 -4.010 2.074 -0.875
C4 -2.471 0.123 -0.020
C5 -2.232 -1.220 0.079
C6 -0.852 -1.527 -0.024
C7 -0.071 -0.415 -0.218
C8 1.382 -0.354 -0.399
C9 2.205 -1.324 0.181
C10 3.582 -1.289 0.009
C11 4.146 -0.265 -0.741
Cl12 5.862 -0.207 -0.950
C13 3.353 0.716 -1.321
C14 1.976 0.663 -1.151
S15 -1.026 1.020 -0.265
H16 -4.804 2.139 1.906
H17 -3.749 0.786 2.412
H18 -3.034 2.275 1.708
H19 -3.017 -1.951 0.206
H20 -0.454 -2.531 -0.002
H21 1.766 -2.103 0.789
H22 4.215 -2.037 0.461
H23 3.808 1.502 -1.904
H24 1.356 1.416 -1.622

Bonds of each atom but hydrogen, with their lengths:
C1: S2 1.799, H16 1.087, H17 1.088, H18 1.088
S2: C1 1.799, O3 1.479, C4 1.768
O3: S2 1.479
C4: S2 1.768, C5 1.368, S15 1.718
C5: C4 1.368, C6 1.417, H19 1.080
C6: C5 1.417, C7 1.373, H20 1.080
C7: C6 1.373, C8 1.466, S15 1.724
C8: C7 1.466, C9 1.398, C14 1.397
C9: C8 1.398, C10 1.388, H21 1.081
C10: C9 1.388, C11 1.389, H22 1.079
C11: C10 1.389, Cl12 1.730, C13 1.388
Cl12: C11 1.730
C13: C11 1.388, C14 1.388, H23 1.079
C14: C8 1.397, C13 1.388, H24 1.083
S15: C4 1.718, C7 1.724

Double bond: S2=O3
Aromatic bonds: C4:C5, C4:S15, C5:C6, C6:C7, C7:S15, C8:C9, C8:C14, C9:C10, C10:C11, C11:C13, C13:C14

SMILES: C[S@@](=O)c1ccc(-c2ccc(Cl)cc2)s1